## Bonds broken and formed, computed (isolated molecules, 298.15 K, bond dissociation enthalpies in kcal/mol, from a machine-learned potential, ±0.5 kcal/mol)

CC(=O)OC(O)C(C)O + hydrogen sulfide (S) → methanethiol (CS) + CC(=O)OC(O)CO
Broken: C-C in CC(=O)OC(O)C(C)O 87.9, S-H in hydrogen sulfide (S) 90.9
Formed: C-S in methanethiol (CS) 74.4, C-H in CC(=O)OC(O)CO 95.5
ΔH = 178.8 - 169.9 = 8.9 kcal/mol

CC(=O)OCC(O)CO + chlorine (ClCl) → OCC(O)Cl + CC(=O)OCCl
Broken: C-C in CC(=O)OCC(O)CO 88.5, Cl-Cl in chlorine (ClCl) 57.8
Formed: C-Cl in OCC(O)Cl 84.5, C-Cl in CC(=O)OCCl 80.9
ΔH = 146.3 - 165.4 = -19.1 kcal/mol